## Geometry and vibrations, computed (gas phase, Å, at the energy minimum)

### N#C[C@](O)([SiH3])CC(=O)O, C4H7NO3Si

Harmonic vibrations (cm^-1): 46, 88, 128, 131, 148, 189, 250, 291, 345, 402, 471, 531, 564, 598, 602, 648, 658, 671, 778, 871, 911, 924, 955, 957, 979, 1094, 1125, 1181, 1270, 1313, 1401, 1425, 1457, 1799, 2266, 2270, 2278, 2303, 3058, 3116, 3706, 3759
Zero-point energy: 287 kJ/mol
Entropy at 298.15 K (vibrations below 60 cm^-1 counted as 60): 418.0 J/(mol K)
Rotational constants (GHz): 2.085, 0.938, 0.838

16
C4H7NO3Si
N -0.563 0.033 2.784
C -0.132 -0.156 1.726
C 0.459 -0.343 0.388
O 0.493 -1.712 0.025
Si 2.289 0.201 0.455
C -0.318 0.500 -0.629
C -1.740 0.029 -0.791
O -2.152 -1.054 -0.454
O -2.509 0.950 -1.382
H -0.428 -1.996 -0.065
H 2.993 -0.623 1.446
H 2.835 0.011 -0.900
H 2.322 1.627 0.826
H 0.165 0.416 -1.605
H -0.323 1.553 -0.352
H -3.391 0.565 -1.471

### N#C[C@](O)([SiH3])CCC(=O)O, C5H9NO3Si

Harmonic vibrations (cm^-1): 52, 90, 105, 130, 154, 164, 179, 206, 276, 339, 396, 436, 483, 570, 578, 616, 626, 640, 649, 700, 763, 812, 903, 922, 950, 955, 960, 983, 1032, 1097, 1119, 1186, 1256, 1270, 1354, 1361, 1416, 1433, 1485, 1500, 1789, 2262, 2266, 2276, 2298, 3049, 3088, 3102, 3148, 3654, 3754
Zero-point energy: 364 kJ/mol
Entropy at 298.15 K (vibrations below 60 cm^-1 counted as 60): 438.9 J/(mol K)
Rotational constants (GHz): 1.963, 0.787, 0.713

19
C5H9NO3Si
N -2.461 -1.021 0.413
C -1.568 -0.496 -0.105
C -0.414 0.107 -0.795
O -0.476 1.525 -0.777
Si -0.535 -0.361 -2.642
C 0.894 -0.439 -0.182
C 1.339 0.294 1.093
C 0.218 0.437 2.082
O -0.589 1.338 2.059
O 0.168 -0.556 2.974
H -0.607 1.805 0.142
H -0.429 -1.827 -2.752
H 0.607 0.283 -3.313
H -1.818 0.116 -3.176
H 1.698 -0.329 -0.911
H 0.771 -1.504 0.015
H 2.167 -0.246 1.546
H 1.666 1.298 0.833
H -0.634 -0.424 3.498

### N#C[C@](O)([SiH3])CCCl, C4H8ClNOSi

Harmonic vibrations (cm^-1): 42, 121, 133, 148, 155, 196, 255, 278, 363, 430, 435, 482, 570, 621, 638, 676, 688, 883, 917, 925, 946, 957, 958, 1044, 1090, 1126, 1220, 1267, 1347, 1369, 1392, 1462, 1494, 2263, 2267, 2278, 2300, 3032, 3093, 3103, 3160, 3753
Zero-point energy: 298 kJ/mol
Entropy at 298.15 K (vibrations below 60 cm^-1 counted as 60): 411.7 J/(mol K)
Rotational constants (GHz): 2.221, 0.885, 0.788

16
C4H8ClNOSi
N 0.143 0.010 2.757
C 0.022 -0.251 1.635
C -0.087 -0.557 0.198
O -1.322 -1.195 -0.095
Si 1.226 -1.869 -0.251
C 0.140 0.729 -0.616
C -0.622 1.952 -0.146
Cl -2.401 1.750 -0.280
H -2.028 -0.544 -0.016
H 2.553 -1.312 0.071
H 0.963 -3.090 0.522
H 1.109 -2.106 -1.700
H 1.201 0.991 -0.569
H -0.104 0.505 -1.655
H -0.374 2.816 -0.754
H -0.421 2.172 0.899

### N#C[C@](O)([SiH3])Cc1ccncc1, C8H10N2OSi

Harmonic vibrations (cm^-1): 41, 74, 78, 125, 142, 158, 186, 249, 277, 320, 358, 388, 404, 471, 508, 546, 580, 634, 652, 678, 709, 768, 818, 845, 890, 907, 921, 955, 956, 965, 984, 1006, 1009, 1056, 1093, 1098, 1113, 1230, 1240, 1247, 1284, 1321, 1370, 1374, 1447, 1481, 1531, 1610, 1646, 2266, 2269, 2280, 2299, 3052, 3107, 3172, 3179, 3190, 3199, 3757
Zero-point energy: 428 kJ/mol
Entropy at 298.15 K (vibrations below 60 cm^-1 counted as 60): 457.1 J/(mol K)
Rotational constants (GHz): 1.731, 0.502, 0.443

22
C8H10N2OSi
N -1.631 -1.381 2.171
C -1.229 -1.347 1.085
C -0.692 -1.343 -0.286
O -1.568 -0.660 -1.170
Si -0.647 -3.143 -0.926
C 0.723 -0.723 -0.287
C 0.691 0.731 0.089
C 0.541 1.720 -0.880
C 0.460 3.051 -0.485
N 0.517 3.451 0.787
C 0.661 2.497 1.711
C 0.751 1.142 1.419
H -1.613 0.266 -0.903
H 0.247 -3.909 -0.039
H -2.009 -3.691 -0.908
H -0.099 -3.093 -2.292
H 1.352 -1.282 0.406
H 1.130 -0.839 -1.292
H 0.501 1.462 -1.930
H 0.346 3.833 -1.225
H 0.708 2.835 2.738
H 0.860 0.422 2.218

### N#C[C@H](O)CC(F)(F)F, C4H4F3NO

Harmonic vibrations (cm^-1): 46, 100, 132, 198, 262, 310, 320, 373, 425, 506, 541, 582, 588, 670, 855, 894, 942, 1031, 1108, 1170, 1199, 1274, 1289, 1303, 1354, 1407, 1459, 1474, 2306, 3037, 3089, 3150, 3837
Zero-point energy: 223 kJ/mol
Entropy at 298.15 K (vibrations below 60 cm^-1 counted as 60): 387.0 J/(mol K)
Rotational constants (GHz): 3.207, 0.942, 0.850

13
C4H4F3NO
N 3.279 0.491 0.037
C 2.199 0.145 0.253
C 0.799 -0.232 0.500
O 0.751 -1.639 0.535
C -0.075 0.370 -0.605
C -1.536 0.347 -0.246
F -2.292 0.786 -1.249
F -1.960 -0.895 0.059
F -1.791 1.110 0.822
H 0.514 0.199 1.464
H -0.151 -1.900 0.736
H 0.071 -0.192 -1.526
H 0.195 1.410 -0.779

### N#C[C@H](O)CC1CCC1, C7H11NO

Harmonic vibrations (cm^-1): 47, 80, 114, 149, 218, 249, 298, 335, 359, 435, 568, 588, 646, 778, 794, 812, 906, 932, 941, 973, 991, 1033, 1077, 1100, 1132, 1158, 1202, 1219, 1254, 1261, 1269, 1275, 1295, 1298, 1341, 1378, 1406, 1417, 1483, 1490, 1495, 1519, 2285, 3027, 3044, 3047, 3053, 3061, 3074, 3101, 3112, 3120, 3136, 3836
Zero-point energy: 450 kJ/mol
Entropy at 298.15 K (vibrations below 60 cm^-1 counted as 60): 400.3 J/(mol K)
Rotational constants (GHz): 2.990, 0.905, 0.802

20
C7H11NO
N -0.082 -3.537 -0.291
C -0.168 -2.627 0.417
C -0.270 -1.470 1.332
O -1.055 -1.789 2.462
C -0.917 -0.285 0.635
C -0.115 0.208 -0.549
C 1.268 0.855 -0.297
C 0.944 1.863 -1.421
C -0.550 1.525 -1.228
H 0.750 -1.203 1.625
H -0.666 -2.542 2.912
H -1.926 -0.570 0.334
H -1.005 0.509 1.379
H -0.021 -0.577 -1.301
H 2.156 0.234 -0.404
H 1.291 1.348 0.677
H 1.255 2.896 -1.283
H 1.308 1.508 -2.383
H -1.183 1.458 -2.110
H -1.014 2.195 -0.504